# Reaction enthalpies from bond strengths (computed, gas phase, 298.15 K, bond dissociation enthalpies in kJ/mol, ±1.9 kJ/mol)

CCOC(=O)CC + C -> CCC(=O)OC + CC
Broken: O-C in CCOC(=O)CC 374, C-H in C 438
Formed: O-C in CCC(=O)OC 366, C-H in CC 423
ΔH = 812 - 789 = 23 kJ/mol